Table of single atoms of C and F, C18F4, computed:

Start (Å):
C (-2.49, -1.65, -0.04); C (-1.39, -1.70, -0.00); C (-0.09, -1.79, 0.03); C (1.07, -1.76, 0.10); C (2.26, -1.67, 0.01); C (2.44, -0.73, 0.11); C (2.47, 0.43, 0.00); C (2.54, 1.67, 0.02); C (1.36, 1.70, -0.04); C (0.05, 1.61, -0.07); C (-1.07, 1.72, 0.11); C (-2.36, 1.68, -0.03); C (-2.48, 0.70, -0.01); C (-2.46, -0.39, 0.04); F (-2.56, -1.74, -1.31); F (-2.44, -1.68, -2.74); C (-2.55, 1.67, -1.24); C (-2.51, 1.69, -2.58); F (2.57, -1.75, -1.20); F (2.58, -1.72, -2.46); C (2.53, 1.71, -1.26); C (2.47, 1.69, -2.51)

Relaxed: C18F4
Energy released: 6135 kJ/mol, ±2%

Relaxed positions (Å):
C -1.93 -1.22 -0.35
C -0.75 -2.01 -0.29
C 0.27 -2.64 -0.13
C 1.50 -3.29 0.12
C 2.62 -2.62 0.46
C 2.63 -1.22 0.52
C 2.44 -0.02 0.50
C 2.03 1.29 0.33
C 1.11 2.08 -0.17
C -0.06 2.17 -0.89
C -1.07 2.05 -1.55
C -2.19 1.75 -2.36
C -2.68 0.37 -2.29
C -2.31 -0.49 -1.37
F -2.65 -1.23 0.78
F -3.55 0.04 -3.24
C -2.75 2.65 -3.19
C -3.29 3.48 -4.01
F 3.74 -3.28 0.72
F 1.52 -4.62 0.06
C 2.28 2.73 0.45
C 3.01 3.74 0.84